## Bond lengths and angles (calculated, gas phase, atoms numbered as in the SMILES, hydrogens last)

### [O-]/[O+]=C\F

bond: length (Å)
O1-O2: 1.375
O2=C3: 1.246
C3-F4: 1.288

angle: value (degrees)
O1-O2-C3: 117.9
O2-C3-F4: 121.7

### N#Cc1cccc(Br)c1S

bond: length (Å)
N1#C2: 1.159
C2-C3: 1.431
C3:C4: 1.395
C4:C5: 1.385
C5:C6: 1.390
C6:C7: 1.387
C7-Br8: 1.883
C7:C9: 1.398
C9-S10: 1.751
C9:C3: 1.409

angle: value (degrees)
N1-C2-C3: 178.8
C2-C3-C4: 118.8
C2-C3-C9: 119.9
C4-C3-C9: 121.3
C3-C4-C5: 120.1
C4-C5-C6: 119.6
C5-C6-C7: 120.1
C6-C7-Br8: 118.5
C6-C7-C9: 121.9
Br8-C7-C9: 119.6
C7-C9-S10: 119.2
C7-C9-C3: 117.0
S10-C9-C3: 123.8

### CC(=O)[C@@H]1CCC[C@@H](C2CC2)C1

bond: length (Å)
C1-C2: 1.510
C2=O3: 1.213
C2-C4: 1.522
C4-C5: 1.534
C5-C6: 1.525
C6-C7: 1.525
C7-C8: 1.527
C8-C9: 1.505
C9-C10: 1.501
C10-C11: 1.506
C8-C12: 1.529
C12-C4: 1.526
C11-C9: 1.501

angle: value (degrees)
C1-C2-O3: 120.7
C1-C2-C4: 117.2
O3-C2-C4: 122.1
C2-C4-C5: 112.2
C2-C4-C12: 112.1
C5-C4-C12: 110.7
C4-C5-C6: 111.2
C5-C6-C7: 110.7
C6-C7-C8: 111.5
C7-C8-C9: 111.6
C7-C8-C12: 110.7
C9-C8-C12: 110.8
C8-C9-C10: 119.0
C8-C9-C11: 119.3

### CC(=O)[C@@H]1CCC[C@H](C2CC2)C1

bond: length (Å)
C1-C2: 1.508
C2=O3: 1.212
C2-C4: 1.516
C4-C5: 1.536
C5-C6: 1.524
C6-C7: 1.524
C7-C8: 1.527
C8-C9: 1.506
C9-C10: 1.500
C10-C11: 1.507
C8-C12: 1.527
C12-C4: 1.523
C11-C9: 1.501

angle: value (degrees)
C1-C2-O3: 121.6
C1-C2-C4: 116.6
O3-C2-C4: 121.8
C2-C4-C5: 108.9
C2-C4-C12: 112.1
C5-C4-C12: 110.3
C4-C5-C6: 110.8
C5-C6-C7: 111.2
C6-C7-C8: 111.7
C7-C8-C9: 111.4
C7-C8-C12: 110.4
C9-C8-C12: 111.1
C8-C9-C10: 119.6
C8-C9-C11: 119.6